# Computed conformers (gas phase, atoms numbered as in the SMILES, hydrogens last, from a machine-learned potential, ±0.1 kcal/mol)

## C#CC[C@H]1CC[C@@H]1[SiH3]

conformer,shape,ΔE (kcal/mol)
1,C2-C3-C4-C5 -53°,0.00
2,C2-C3-C4-C5 68°,0.33
3,C2-C3-C4-C5 -168°,0.64
4,C2-C3-C4-C5 -51°,0.94

## C#CC[C@H]1CC[C@H]1c1ccc(C#N)cc1

conformer,shape,ΔE (kcal/mol)
1,C2-C3-C4-C5 -178°; C6-C7-C8-C9 -164°,0.00
2,C2-C3-C4-C5 71°; C6-C7-C8-C9 167°,0.09
3,C2-C3-C4-C5 68°; C6-C7-C8-C9 20°,0.60
4,C2-C3-C4-C5 -46°; C6-C7-C8-C9 167°,0.81
5,C2-C3-C4-C5 -42°; C6-C7-C8-C9 -174°,1.59

## C#CC[C@H]1CC[C@H]1c1ccc(N)cc1

conformer,shape,ΔE (kcal/mol)
1,C2-C3-C4-C5 71°; C6-C7-C8-C9 171°; C10-C11-N12-H26 28°,0.00
2,C2-C3-C4-C5 -180°; C6-C7-C8-C9 19°; C10-C11-N12-H26 27°,0.14
3,C2-C3-C4-C5 68°; C6-C7-C8-C9 20°; C10-C11-N12-H26 27°,0.37
4,C2-C3-C4-C5 -44°; C6-C7-C8-C9 168°; C10-C11-N12-H26 -28°,1.30